# Computed bond dissociation enthalpy by substituent (gas phase, 298.15 K, ±3 kJ/mol)

substituent	molecule	product	bond dissociation enthalpy (kJ/mol)
benzyl	CN(C)COC(=O)C(N)Cc1ccccc1	CN(C)COC(=O)[CH]Cc1ccccc1 + [NH2]	355.7
acetoxy	CC(=O)OC(N)C(=O)OCN(C)C	CC(=O)O[CH]C(=O)OCN(C)C + [NH2]	353.2
isopropyl	CC(C)C(N)C(=O)OCN(C)C	CC(C)[CH]C(=O)OCN(C)C + [NH2]	340.8
chloro	CN(C)COC(=O)C(N)Cl	CN(C)COC(=O)[CH]Cl + [NH2]	350.5
methoxycarbonyl	COC(=O)C(N)C(=O)OCN(C)C	COC(=O)[CH]C(=O)OCN(C)C + [NH2]	345.6
carbamoyl	CN(C)COC(=O)C(N)C(N)=O	CN(C)COC(=O)[CH]C(N)=O + [NH2]	335.5
cyclopropyl	CN(C)COC(=O)C(N)C1CC1	CN(C)COC(=O)[CH]C1CC1 + [NH2]	321.0
methyl	CC(N)C(=O)OCN(C)C	C[CH]C(=O)OCN(C)C + [NH2]	334.9
nitro	CN(C)COC(=O)C(N)[N+](=O)[O-]	CN(C)COC(=O)[CH][N+](=O)[O-] + [NH2]	380.6
ethyl	CCC(N)C(=O)OCN(C)C	CC[CH]C(=O)OCN(C)C + [NH2]	337.3
bromo	CN(C)COC(=O)C(N)Br	CN(C)COC(=O)[CH]Br + [NH2]	359.8
ethynyl	C#CC(N)C(=O)OCN(C)C	C#C[CH]C(=O)OCN(C)C + [NH2]	294.0
vinyl	C=CC(N)C(=O)OCN(C)C	C=C[CH]C(=O)OCN(C)C + [NH2]	287.3
phenyl	CN(C)COC(=O)C(N)c1ccccc1	CN(C)COC(=O)[CH]c1ccccc1 + [NH2]	299.4
tert-butyl	CN(C)COC(=O)C(N)C(C)(C)C	CN(C)COC(=O)[CH]C(C)(C)C + [NH2]	339.3
fluoro	CN(C)COC(=O)C(N)F	CN(C)COC(=O)[CH]F + [NH2]	371.5
trifluoromethyl	CN(C)COC(=O)C(N)C(F)(F)F	CN(C)COC(=O)[CH]C(F)(F)F + [NH2]	359.8
hydroxy	CN(C)COC(=O)C(N)O	CN(C)COC(=O)[CH]O + [NH2]	319.8
methoxy	COC(N)C(=O)OCN(C)C	CO[CH]C(=O)OCN(C)C + [NH2]	334.0
dimethylamino	CN(C)COC(=O)C(N)N(C)C	CN(C)[CH]C(=O)OCN(C)C + [NH2]	299.7
hydroxymethyl	CN(C)COC(=O)C(N)CO	CN(C)COC(=O)[CH]CO + [NH2]	346.5
mercapto	CN(C)COC(=O)C(N)S	CN(C)COC(=O)[CH]S + [NH2]	304.6
cyano	CN(C)COC(=O)C(N)C#N	CN(C)COC(=O)[CH]C#N + [NH2]	317.3
acetamido	CC(=O)NC(N)C(=O)OCN(C)C	CC(=O)N[CH]C(=O)OCN(C)C + [NH2]	298.8
aminomethyl	CN(C)COC(=O)C(N)CN	CN(C)COC(=O)[CH]CN + [NH2]	344.9
H	CN(C)COC(=O)CN	[CH2]C(=O)OCN(C)C + [NH2]	344.2
acetyl	CC(=O)C(N)C(=O)OCN(C)C	CC(=O)[CH]C(=O)OCN(C)C + [NH2]	330.8
methylsulfonyl	CN(C)COC(=O)C(N)S(C)(=O)=O	CN(C)COC(=O)[CH]S(C)(=O)=O + [NH2]	367.2
carboxy	CN(C)COC(=O)C(N)C(=O)O	CN(C)COC(=O)[CH]C(=O)O + [NH2]	348.2
methylthio	CSC(N)C(=O)OCN(C)C	CS[CH]C(=O)OCN(C)C + [NH2]	311.8
amino	CN(C)COC(=O)C(N)N	CN(C)COC(=O)[CH]N + [NH2]	293.3
formyl	CN(C)COC(=O)C(N)C=O	CN(C)COC(=O)[CH]C=O + [NH2]	328.8